Computed positions (Å), a relaxed molecule. Atoms in the order of the SMILES, hydrogens last

atom	x (Å)	y (Å)	z (Å)
C1	1.027	2.449	-2.911
C2	0.623	1.192	-2.702
C3	0.475	0.527	-1.402
C4	0.047	-0.805	-1.375
C5	-0.104	-1.485	-0.175
C6	0.161	-0.823	1.018
S7	-0.006	-1.671	2.584
C8	-1.800	-1.550	2.672
O9	0.520	-0.765	3.631
C10	0.600	0.495	1.019
C11	0.752	1.163	-0.187
H12	1.292	3.115	-2.102
H13	1.103	2.842	-3.914
H14	0.376	0.581	-3.562
H15	-0.158	-1.312	-2.309
H16	-0.416	-2.522	-0.170
H17	-2.069	-0.496	2.661
H18	-2.101	-2.013	3.609
H19	-2.241	-2.076	1.828
H20	0.825	0.968	1.966
H21	1.094	2.188	-0.179

Bonds of each atom but hydrogen, with their lengths:
C1: C2 1.337, H12 1.081, H13 1.080
C2: C1 1.337, C3 1.468, H14 1.083
C3: C2 1.468, C4 1.399, C11 1.399
C4: C3 1.399, C5 1.388, H15 1.082
C5: C4 1.388, C6 1.390, H16 1.083
C6: C5 1.390, S7 1.789, C10 1.389
S7: C6 1.789, C8 1.800, O9 1.481
C8: S7 1.800, H17 1.088, H18 1.088, H19 1.088
O9: S7 1.481
C10: C6 1.389, C11 1.387, H20 1.082
C11: C3 1.399, C10 1.387, H21 1.081

Double bonds: C1=C2, S7=O9
Aromatic bonds: C3:C4, C3:C11, C4:C5, C5:C6, C6:C10, C10:C11

SMILES: C=Cc1ccc([S@](C)=O)cc1